## Conformers (calculated, isolated molecules, atoms numbered as in the SMILES, hydrogens last, ±0.1 kcal/mol)

### C(=N/c1cc2nc3c(nc2cn1)CCO3)/[C@@H]1CCS1

conformer: shape | ΔE (kcal/mol)
1: C1-N2-C3-C4 137°; N2-C1-C16-C17 -157° | 0.00
2: C1-N2-C3-C4 138°; N2-C1-C16-C17 -157° | 0.00
3: C1-N2-C3-C4 -134°; N2-C1-C16-C17 -108° | 0.01
4: C1-N2-C3-C4 -138°; N2-C1-C16-C17 -106° | 0.01
5: C1-N2-C3-C4 136°; N2-C1-C16-C17 -43° | 0.50

### O=C(CF)c1cccc(Cl)c1

1: O1-C2-C3-F4 -142°; O1-C2-C5-C6 -164° | 0.00
2: O1-C2-C3-F4 -142°; O1-C2-C5-C6 13° | 0.02
3: O1-C2-C3-F4 0°; O1-C2-C5-C6 -179° | 0.46

### aminocyclopropane, NC1CC1

conformer: shape; ΔE (kcal/mol)
1: H5-N1-C2-C3 154°; 0.00
2: H5-N1-C2-C3 -69°; 2.04

### COc1ccnc(C(C)=O)n1

conformer: shape | ΔE (kcal/mol)
1: C1-O2-C3-C4 -180°; N6-C7-C8-C9 -1° | 0.00
2: C1-O2-C3-C4 -180°; N6-C7-C8-C9 179° | 1.51
3: C1-O2-C3-C4 0°; N6-C7-C8-C9 180° | 5.06
4: C1-O2-C3-C4 0°; N6-C7-C8-C9 0° | 5.18

### CS[C@@H](C)CN(C)C

1: C1-S2-C3-C4 70°; S2-C3-C5-N6 -178°; C3-C5-N6-C7 169° | 0.00
2: C1-S2-C3-C4 158°; S2-C3-C5-N6 64°; C3-C5-N6-C7 72° | 0.09
3: C1-S2-C3-C4 -56°; S2-C3-C5-N6 178°; C3-C5-N6-C7 -69° | 0.16
4: C1-S2-C3-C4 55°; S2-C3-C5-N6 49°; C3-C5-N6-C7 -175° | 0.32
5: C1-S2-C3-C4 74°; S2-C3-C5-N6 -83°; C3-C5-N6-C7 -165° | 1.86

### CCO[C@@H]1CCCO[C@@H]1COc1nnsn1

1: C1-C2-O3-C4 -171°; C2-O3-C4-C5 -73°; O8-C9-C10-O11 71°; C9-C10-O11-C12 77°; C10-O11-C12-N13 3°; O3 on C4 axial; C10 on C9 equatorial | 0.00
2: C1-C2-O3-C4 -177°; C2-O3-C4-C5 -79°; O8-C9-C10-O11 74°; C9-C10-O11-C12 -177°; C10-O11-C12-N13 -3°; O3 on C4 axial; C10 on C9 equatorial | 0.42
3: C1-C2-O3-C4 174°; C2-O3-C4-C5 -166°; O8-C9-C10-O11 54°; C9-C10-O11-C12 78°; C10-O11-C12-N13 180°; O3 on C4 equatorial; C10 on C9 axial | 0.59
4: C1-C2-O3-C4 -84°; C2-O3-C4-C5 -87°; O8-C9-C10-O11 75°; C9-C10-O11-C12 78°; C10-O11-C12-N13 0°; O3 on C4 axial; C10 on C9 equatorial | 0.91
5: C1-C2-O3-C4 71°; C2-O3-C4-C5 -108°; O8-C9-C10-O11 72°; C9-C10-O11-C12 78°; C10-O11-C12-N13 1°; O3 on C4 axial; C10 on C9 equatorial | 1.71